Bonds broken and formed (calculated, isolated molecules, 298.15 K, bond dissociation enthalpies in kJ/mol, ±2 kJ/mol)

CNCS(C)(=O)=O + ammonia (N) -> CS(=O)(=O)CNCN + hydrogen ([H][H])
Broken: C-H in CNCS(C)(=O)=O 386.7, N-H in ammonia (N) 448.6
Formed: C-N in CS(=O)(=O)CNCN 342.2, H-H in hydrogen ([H][H]) 435.4
ΔH = 835.3 - 777.6 = 57.7 kJ/mol

N=C(CC1CC1)OCC1CCC1 + hydrogen bromide (Br) -> BrCC1CC1 + N=COCC1CCC1
Broken: C-C in N=C(CC1CC1)OCC1CCC1 384.3, Br-H in hydrogen bromide (Br) 364.7
Formed: C-Br in BrCC1CC1 287.7, C-H in N=COCC1CCC1 422.3
ΔH = 749.0 - 710.0 = 39.0 kJ/mol